Tautomeric equilibria (calculated, gas phase, 298.15 K, ±0.5 kcal/mol)

| tautomer A | tautomer B | ΔH (A to B) (kcal/mol) | ΔG (A to B) (kcal/mol) |
| --- | --- | --- | --- |
| CS(=O)CC=C(N)O | CS(=O)CCC(N)=O | -15.5 | -15.6 |
| CS(=O)CCC(=N)O | CS(=O)CCC(N)=O | -11.3 | -11.8 |
| CN(C)c1cccc2c1CC(=S)C=C2 | CN(C)c1cccc2ccc(S)cc12 | -15.9 | -16.0 |
| C#CCC(O)C=C(O)CC | C#CCC(O)CC(=O)CC | -10.5 | -11.0 |
| C#CCC(O)CC(O)=CC | C#CCC(O)CC(=O)CC | -10.5 | -10.6 |
| CC(C=[N+]([O-])O)CO | CC(CO)C[N+](=O)[O-] | -12.5 | -12.0 |
| CC(C)(C)C1CC(=O)C(O)O1 | CC(C)(C)C1CC(O)C(=O)O1 | -14.3 | -14.0 |
| CC(C)(C)C1CC(O)=C(O)O1 | CC(C)(C)C1CC(O)C(=O)O1 | -27.6 | -26.8 |
| CC(C)(C)C1C=C(O)C(O)O1 | CC(C)(C)C1CC(O)C(=O)O1 | -21.8 | -21.7 |
| C=C(O)NC1CCN(N=C(C)O)C1 | CC(=O)NC1CCN(NC(C)=O)C1 | -28.3 | -30.1 |
| C=C(O)NN1CCC(N=C(C)O)C1 | CC(=O)NC1CCN(NC(C)=O)C1 | -34.8 | -36.1 |
| CC(=O)NN1CCC(N=C(C)O)C1 | CC(=O)NC1CCN(NC(C)=O)C1 | -11.2 | -12.7 |
| C=C(O)NC1CCN(NC(=C)O)C1 | CC(=O)NC1CCN(NC(C)=O)C1 | -48.0 | -50.2 |